## Heats of reaction, calculated (isolated molecules, 298.15 K, machine-learned potential, ±0.7 kcal/mol)

reaction: type, reaction enthalpy (kcal/mol), ΔG (kcal/mol), log10 K
C[Si](C)(C)C1(NS(=O)(=O)c2cc[nH]c2)CCOCOCC1 + nitric acid (O[N+](=O)[O-]) -> C[Si](C)(C)C1(NS(=O)(=O)c2c[nH]c([N+](=O)[O-])c2)CCOCOCC1 + water (O): nitration of the aromatic ring with nitric acid, -32.6, -30.8, 22.6
C[Si](C)(C)C1(NS(=O)(=O)c2cc[nH]c2)CCOCOCC1 + chlorine (ClCl) -> C[Si](C)(C)C1(NS(=O)(=O)c2cc[nH]c2)CCOCOC(Cl)C1 + hydrogen chloride (Cl): chlorination of a saturated carbon, -35.2, -35.0, 25.7
C[Si](C)(C)C1(NS(=O)(=O)c2cc[nH]c2)CCOCOCC1 + nitric acid (O[N+](=O)[O-]) -> C[Si](C)(C)C1(NS(=O)(=O)c2cc[nH]c2[N+](=O)[O-])CCOCOCC1 + water (O): nitration of the aromatic ring with nitric acid, -29.7, -27.9, 20.5
C[Si](C)(C)C1(NS(=O)(=O)c2cc[nH]c2)CCOCOCC1 + chlorine (ClCl) -> C[Si](C)(C)C1(NS(=O)(=O)c2c[nH]c(Cl)c2)CCOCOCC1 + hydrogen chloride (Cl): chlorination of the aromatic ring, -23.9, -23.6, 17.3
COc1cscc1C(N)=O + nitric acid (O[N+](=O)[O-]) -> COc1csc([N+](=O)[O-])c1C(N)=O + water (O): nitration of the aromatic ring with nitric acid, -16.5, -15.3, 11.2
COc1cscc1C(N)=O + chlorine (ClCl) -> COc1csc(Cl)c1C(N)=O + hydrogen chloride (Cl): chlorination of the aromatic ring, -21.7, -21.1, 15.4
COc1cscc1C(N)=O + chlorine (ClCl) -> COc1c(C(N)=O)csc1Cl + hydrogen chloride (Cl): chlorination of the aromatic ring, -22.2, -22.0, 16.1
COc1cscc1C(N)=O + methane (C) -> COc1cscc1C + formamide (NC=O): exchange of groups with methane, 9.8, 7.1, -5.2
C=C(C=COC)C(C)C + chlorine (ClCl) -> C=C(C=COC)C(C)CCl + hydrogen chloride (Cl): chlorination of a saturated carbon, -29.1, -28.6, 21.0
C=C(C=COC)C(C)C + 1,3-butadiene (C=CC=C) -> C=C(C(C)C)C1CC=CCC1OC: Diels-Alder reaction with 1,3-butadiene, -33.8, -19.6, 14.3
C=C(C=COC)C(C)C + hydrogen bromide (Br) -> COC=CC(CBr)C(C)C: addition of hydrogen bromide to the C=C bond, -13.5, -3.2, 2.3
C=C(C=COC)C(C)C + water (O) -> COC=CC(C)(O)C(C)C: addition of water to the C=C bond, -9.4, 1.8, -1.3
COC(=O)CNC(=O)C(N)CO + chlorine (ClCl) -> COC(=O)CNC(=O)C(N)C(O)Cl + hydrogen chloride (Cl): chlorination of a saturated carbon, -34.6, -33.4, 24.5
COC(=O)CNC(=O)C(N)CO + methane (C) -> COC(=O)CNC(C)=O + ethanolamine (NCCO): exchange of groups with methane, 6.9, 3.0, -2.2
COC(=O)CNC(=O)C(N)CO + methane (C) -> CC(N)CO + COC(=O)CNC=O: exchange of groups with methane, 9.9, 6.8, -5.0
COC(=O)CNC(=O)C(N)CO + water (O) -> methanol (CO) + NC(CO)C(=O)NCC(=O)O: hydrolysis of the C(=O)-O bond, 5.5, 4.7, -3.4